Distorted molecules, computed positions (Å) and forces (kcal/mol/Å, ±0.2). Atoms in the order of the SMILES, hydrogens last

C=C[C@H](c1cccs1)[S@](C)=O

Energy above the relaxed shape: 94.9 kcal/mol

{"atoms": ["C", "C", "C", "C", "C", "C", "C", "S", "S", "C", "O", "H", "H", "H", "H", "H", "H", "H", "H", "H", "H"],
 "positions": [[-1.173, 2.6, 1.603], [-0.526, 1.601, 1.446], [-0.26, 1.019, 0.055], [-0.515, -0.566, 0.051], [-0.05, -1.555, 0.651], [-0.441, -2.732, 0.199], [-1.359, -2.738, -0.638], [-1.573, -1.155, -1.264], [1.586, 1.369, -0.304], [1.515, 0.442, -1.959], [2.387, 0.517, 0.525], [-1.592, 3.118, 0.908], [-1.331, 3.065, 2.69], [0.029, 0.998, 2.254], [-0.736, 1.624, -0.772], [0.79, -1.351, 1.506], [-0.076, -3.695, 0.666], [-1.925, -3.528, -1.32], [1.413, -0.627, -1.656], [0.993, 0.974, -2.68], [2.687, 0.567, -2.298]],
 "forces": [[-81.5, 160.9, 201.3], [157.4, -232.4, -35.5], [14.9, -30.5, 15.5], [-80.2, 196.5, -132.8], [169.1, 13.8, 178.0], [93.9, -178.7, 127.4], [-154.1, -31.9, -198.9], [-8.0, 25.8, 20.6], [-56.7, 3.3, -62.7], [122.7, -0.9, 47.8], [33.9, -30.8, 39.9], [-59.9, 69.6, -101.2], [8.3, -24.6, -55.2], [-25.5, 26.0, -25.3], [0.6, -23.5, 20.1], [-50.0, -20.5, -48.5], [-8.7, 27.5, -12.4], [36.8, 31.0, 49.3], [-13.1, 22.0, -17.7], [-37.4, 6.4, -28.2], [-62.6, -9.0, 18.6]]}

CP(C)(=O)[C@H]1C[C@H](C=O)CO1

Energy above the relaxed shape: 15.7 kcal/mol

{"atoms": ["C", "P", "C", "O", "C", "C", "C", "C", "O", "C", "O", "H", "H", "H", "H", "H", "H", "H", "H", "H", "H", "H", "H", "H"],
 "positions": [[1.416, 2.227, 1.129], [1.443, 0.798, -0.045], [1.542, 1.665, -1.681], [2.33, -0.204, 0.193], [-0.364, 0.303, -0.031], [-0.556, -0.939, -0.926], [-1.136, -1.969, 0.039], [-2.643, -1.915, 0.104], [-3.336, -1.205, -0.581], [-0.558, -1.512, 1.375], [-0.663, -0.094, 1.316], [1.212, 1.814, 2.115], [0.675, 2.99, 0.897], [2.41, 2.669, 1.123], [2.543, 2.084, -1.76], [0.805, 2.456, -1.825], [1.421, 0.911, -2.457], [-1.056, 1.106, -0.29], [0.4, -1.294, -1.307], [-1.233, -0.738, -1.751], [-0.839, -2.995, -0.19], [-3.099, -2.58, 0.861], [-1.123, -1.846, 2.245], [0.486, -1.818, 1.467]],
 "forces": [[10.3, -21.3, -4.7], [-187.9, 215.2, -50.1], [8.9, -16.7, 12.3], [147.0, -165.6, 39.4], [21.1, -7.7, 1.8], [-2.7, -0.8, 1.8], [0.0, -1.2, -1.2], [0.0, 0.1, 0.4], [0.2, -0.1, -0.1], [-1.8, 1.8, 0.8], [-2.6, -2.6, 1.2], [0.2, 2.1, 2.3], [-0.5, -4.8, -4.6], [0.7, 2.1, 2.1], [1.0, 1.3, -2.7], [-0.4, -3.2, 6.0], [0.6, 1.0, -3.0], [6.1, 2.3, 0.0], [-0.6, -0.6, -1.0], [0.1, -0.4, -0.6], [-0.3, 0.1, 0.1], [0.0, 0.0, 0.0], [0.7, -0.4, -0.3], [0.0, -0.8, 0.3]]}

C/N=C(/CCOC)C(C)=O

Energy above the relaxed shape: 9.0 kcal/mol

{"atoms": ["C", "N", "C", "C", "C", "O", "C", "C", "C", "O", "H", "H", "H", "H", "H", "H", "H", "H", "H", "H", "H", "H", "H"],
 "positions": [[0.541, -2.909, 1.226], [-0.408, -1.847, 1.475], [-0.29, -0.762, 0.795], [-1.266, 0.367, 0.991], [-1.591, 1.035, -0.292], [-0.506, 1.816, -0.702], [-0.544, 2.21, -2.026], [0.81, -0.547, -0.205], [2.039, 0.192, 0.285], [0.703, -0.911, -1.348], [0.007, -3.785, 0.897], [0.913, -3.191, 2.259], [1.335, -2.726, 0.642], [-0.809, 1.089, 1.734], [-2.166, -0.092, 1.466], [-2.474, 1.693, -0.176], [-1.828, 0.318, -1.073], [-1.473, 2.77, -2.233], [0.336, 2.839, -2.236], [-0.507, 1.292, -2.68], [2.751, 0.328, -0.538], [2.512, -0.372, 1.093], [1.767, 1.128, 0.736]],
 "forces": [[-50.2, -27.8, 98.7], [-4.4, 22.1, -21.4], [-2.0, -19.4, 15.6], [5.7, -10.4, 41.4], [-24.8, 25.1, -14.0], [21.5, 3.8, 26.7], [-4.0, -12.9, -29.8], [15.7, 20.7, 4.9], [6.0, -16.8, -1.3], [-4.1, -10.2, -13.2], [-4.8, -5.2, -7.6], [-4.0, 3.8, -25.9], [63.5, 20.0, -54.1], [-14.1, -12.2, -19.9], [14.3, 11.4, -8.2], [3.7, -5.8, -0.1], [-1.8, -8.5, -3.0], [7.0, -2.0, -2.7], [-10.0, -6.2, 3.7], [-1.2, 20.4, 7.6], [-6.6, 0.4, 5.7], [0.5, -3.6, -2.8], [-5.8, 13.1, -0.4]]}

CC#C[SiH2]CN

Energy above the relaxed shape: 8.1 kcal/mol

{"atoms": ["C", "C", "C", "Si", "C", "N", "H", "H", "H", "H", "H", "H", "H", "H", "H"],
 "positions": [[-2.211, -2.244, 0.097], [-1.417, -1.051, 0.353], [-0.778, -0.106, 0.595], [0.339, 1.327, 0.888], [1.865, 1.206, -0.1], [1.458, 1.012, -1.508], [-2.191, -2.947, 0.922], [-1.919, -2.741, -0.81], [-3.319, -1.939, -0.062], [0.652, 1.357, 2.341], [-0.409, 2.602, 0.585], [2.463, 0.336, 0.31], [2.44, 2.089, 0.002], [0.937, 0.18, -1.622], [2.314, 0.867, -2.049]],
 "forces": [[-52.4, 19.7, -3.4], [-66.0, -103.7, -22.5], [78.0, 106.4, 21.4], [-34.1, 15.3, 22.6], [-1.0, -53.9, -7.5], [38.3, 23.5, -3.7], [2.8, -0.3, 2.1], [6.7, -5.2, -7.7], [40.5, -11.2, 7.5], [1.0, -1.1, -3.5], [6.5, -12.2, 0.3], [-7.6, 19.9, -7.9], [14.2, 20.9, 0.5], [-16.1, -21.7, 2.0], [-10.8, 3.6, -0.3]]}

OCC[C@H]1CC[C@H](S)C1

Energy above the relaxed shape: 18.0 kcal/mol

{"atoms": ["O", "C", "C", "C", "C", "C", "C", "S", "C", "H", "H", "H", "H", "H", "H", "H", "H", "H", "H", "H", "H", "H", "H"],
 "positions": [[-1.173, 1.196, -2.827], [-0.073, 1.625, -2.126], [0.815, 0.533, -1.554], [0.183, -0.227, -0.401], [1.068, -1.32, 0.195], [0.375, -1.687, 1.512], [-0.39, -0.409, 1.945], [-2.152, -0.845, 2.092], [-0.126, 0.618, 0.835], [-1.803, 0.742, -1.978], [0.437, 2.13, -2.944], [-0.292, 2.376, -1.36], [1.748, 0.991, -1.209], [1.073, -0.164, -2.355], [-0.745, -0.701, -0.738], [1.195, -2.175, -0.467], [2.06, -0.902, 0.389], [1.071, -2.016, 2.281], [-0.328, -2.506, 1.348], [-0.056, -0.052, 2.915], [-2.587, 0.352, 2.504], [-0.958, 1.31, 0.71], [0.763, 1.205, 1.088]],
 "forces": [[-106.9, -69.0, 97.0], [44.5, 23.9, -12.3], [-1.3, -2.1, 0.6], [0.1, 0.6, 0.3], [0.2, -0.3, 0.1], [-0.5, -0.4, 0.0], [-0.3, -0.1, 0.0], [0.3, -0.3, -0.2], [-0.4, 0.0, -0.5], [51.9, 40.0, -93.9], [18.4, 8.0, 8.2], [-4.5, -1.0, 0.4], [-0.9, 0.3, 0.0], [-0.1, 0.3, -0.1], [-0.7, -0.3, 0.0], [-0.1, -0.3, -0.1], [-0.1, 0.1, -0.1], [0.2, 0.2, 0.0], [0.3, 0.2, 0.1], [0.1, 0.0, 0.2], [-0.1, 0.1, 0.1], [0.1, 0.0, 0.1], [0.0, -0.1, 0.0]]}

Nc1ccc(/C=C\C=C\S)cc1

Energy above the relaxed shape: 6.3 kcal/mol

{"atoms": ["N", "C", "C", "C", "C", "C", "C", "C", "C", "S", "C", "C", "H", "H", "H", "H", "H", "H", "H", "H", "H", "H", "H"],
 "positions": [[3.633, 2.023, 0.633], [2.508, 1.257, 0.734], [2.028, 0.555, -0.4], [0.889, -0.251, -0.31], [0.242, -0.402, 0.913], [-0.941, -1.325, 1.013], [-1.979, -1.437, 0.142], [-2.146, -0.743, -1.095], [-3.112, -1.015, -1.941], [-3.356, -0.145, -3.469], [0.736, 0.194, 2.029], [1.821, 1.052, 1.933], [3.846, 2.409, -0.271], [3.713, 2.713, 1.345], [2.57, 0.677, -1.335], [0.576, -0.795, -1.218], [-1.002, -1.87, 1.97], [-2.741, -2.191, 0.4], [-1.473, 0.117, -1.266], [-3.784, -1.878, -1.79], [-4.497, -0.731, -3.832], [0.254, 0.083, 2.985], [2.22, 1.549, 2.861]],
 "forces": [[18.5, 10.7, 0.0], [-34.2, -30.0, -17.6], [-2.0, 5.9, 7.5], [23.8, 7.6, -20.3], [-43.7, -48.8, -29.4], [0.8, 16.0, 10.0], [10.0, -28.4, 26.2], [31.9, 35.9, 14.2], [-39.6, -21.6, -36.2], [5.3, -0.6, 8.2], [15.3, 27.0, 16.9], [27.0, 18.5, 30.7], [-3.1, -3.2, -0.8], [3.9, 8.5, 9.0], [-4.5, -3.4, 1.8], [1.1, 7.3, 17.6], [-1.0, 3.9, -14.0], [6.8, 10.6, -4.3], [-10.3, -12.1, -1.5], [9.0, 13.7, 0.3], [-0.5, -1.8, 2.4], [-2.4, -3.8, 2.8], [-12.1, -11.8, -23.4]]}

N#C[C@H](Cc1ccccc1)C1CCC1

Energy above the relaxed shape: 11.8 kcal/mol

{"atoms": ["N", "C", "C", "C", "C", "C", "C", "C", "C", "C", "C", "C", "C", "C", "H", "H", "H", "H", "H", "H", "H", "H", "H", "H", "H", "H", "H", "H", "H"],
 "positions": [[-2.779, 2.855, 0.459], [-1.915, 2.17, 0.191], [-0.814, 1.31, -0.186], [-1.355, 0.037, -0.957], [-0.237, -0.838, -1.444], [0.111, -1.991, -0.857], [1.179, -2.805, -1.355], [1.898, -2.368, -2.421], [1.571, -1.143, -3.048], [0.514, -0.354, -2.589], [-0.014, 0.837, 1.061], [0.424, 1.939, 2.106], [0.106, 0.948, 3.237], [-0.845, 0.191, 2.22], [-0.142, 1.846, -0.808], [-2.005, -0.528, -0.303], [-1.948, 0.373, -1.748], [-0.453, -2.353, -0.009], [1.399, -3.731, -0.848], [2.73, -2.935, -2.814], [2.109, -0.81, -3.93], [0.275, 0.544, -3.05], [0.798, 0.245, 0.792], [1.454, 2.323, 2.007], [-0.223, 2.827, 2.061], [-0.324, 1.341, 4.149], [0.992, 0.371, 3.43], [-1.843, 0.567, 2.271], [-0.783, -0.892, 2.298]],
 "forces": [[-49.1, 37.2, 16.6], [42.8, -30.5, -16.6], [4.5, -51.8, 18.9], [24.8, 6.2, 33.8], [5.7, 62.7, -49.9], [21.3, -53.4, 9.8], [-26.2, 14.5, 24.3], [10.8, 14.5, -23.0], [-13.2, 10.3, 0.5], [13.2, -71.7, 43.4], [-54.3, 51.4, 29.7], [12.4, 7.8, -21.5], [-18.9, 4.9, -23.8], [47.0, -3.6, 11.2], [11.5, 13.4, -17.7], [-3.5, -1.4, 8.5], [-20.2, 11.0, -32.4], [-1.1, 0.2, 2.2], [1.8, -1.4, -1.3], [-1.1, -2.2, 0.9], [2.4, -3.1, 4.3], [-11.1, 34.2, -17.7], [30.0, -23.9, -14.2], [-6.9, -7.1, 3.4], [-2.4, -10.7, 3.6], [-0.6, -0.7, 3.2], [4.9, -8.9, 6.9], [-15.5, 3.3, -0.8], [-9.0, -1.1, -2.3]]}

CC[C@](O)(S)OC

Energy above the relaxed shape: 22.4 kcal/mol

{"atoms": ["C", "C", "C", "O", "S", "O", "C", "H", "H", "H", "H", "H", "H", "H", "H", "H", "H"],
 "positions": [[-1.811, -0.017, 0.575], [-0.699, -0.793, -0.108], [0.7, -0.349, 0.293], [1.586, -1.074, -0.508], [1.062, -0.607, 2.071], [0.907, 1.034, 0.178], [0.703, 1.554, -1.13], [-2.781, -0.374, 0.237], [-1.744, 1.047, 0.356], [-1.758, -0.135, 1.656], [-0.787, -0.668, -1.518], [-0.777, -1.858, 0.111], [2.471, -0.912, -0.166], [0.929, -1.937, 2.002], [-0.356, 1.577, -1.39], [1.247, 0.971, -1.872], [1.087, 2.569, -1.11]],
 "forces": [[-0.4, 1.1, -7.3], [-6.7, 8.6, -77.3], [-0.5, 2.0, -11.4], [0.6, -0.6, 0.8], [-1.6, -0.4, -0.1], [0.0, -0.4, 0.4], [-0.1, 1.0, -0.3], [0.1, -0.1, 0.1], [0.1, -0.1, 0.2], [1.3, -1.1, 0.0], [6.7, -10.6, 100.6], [-0.6, 0.2, -7.3], [0.3, 0.2, 0.4], [0.1, -0.2, 0.2], [0.7, 0.2, 0.2], [-0.3, 0.1, 0.2], [0.4, 0.2, 0.4]]}